Computed bond dissociation enthalpies (isolated molecules, 298.15 K, ±1.9 kJ/mol):

C=C(C=CCCO)OC:

| bond | radicals formed | bond dissociation enthalpy (kJ/mol) |
| --- | --- | --- |
| C-C | C=[C]OC + [CH]=CCCO | 487.8 |
| C-H | [CH]=C(C=CCCO)OC + [H] | 476.1 |
| C-H | C=C(C=[C]CCO)OC + [H] | 457.3 |
| C-H | C=C([C]=CCCO)OC + [H] | 448.9 |
| O-H | C=C(C=CCC[O])OC + [H] | 444.5 |
| C-C | [CH]=CC(=C)OC + [CH2]CO | 434.3 |
| C-H | [CH2]OC(=C)C=CCCO + [H] | 412.0 |
| C-O | [CH2]CC=CC(=C)OC + [OH] | 400.4 |
| C-H | C=C(C=CC[CH]O)OC + [H] | 397.4 |
| C-O | C=[C]C=CCCO + C[O] | 388.5 |
| C-H | C=C(C=C[CH]CO)OC + [H] | 350.5 |
| C-C | [CH2]C=CC(=C)OC + [CH2]O | 289.7 |
| C-O | C=C([O])C=CCCO + [CH3] | 269.4 |

C=C(C=CCF)C(N)=O:

| bond | radicals formed | bond dissociation enthalpy (kJ/mol) |
| --- | --- | --- |
| C-C | C=[C]C(N)=O + [CH]=CCF | 477.6 |
| C-H | [CH]=C(C=CCF)C(N)=O + [H] | 468.0 |
| N-H | C=C(C=CCF)C([NH])=O + [H] | 464.9 |
| C-H | C=C(C=[C]CF)C(N)=O + [H] | 460.8 |
| C-C | [CH]=CC(=C)C(N)=O + [CH2]F | 432.9 |
| C-H | C=C([C]=CCF)C(N)=O + [H] | 419.4 |
| C-N | C=C([C]=O)C=CCF + [NH2] | 406.6 |
| C-F | [CH2]C=CC(=C)C(N)=O + [F] | 388.0 |
| C-C | C=[C]C=CCF + N[C]=O | 367.3 |
| C-H | C=C(C=C[CH]F)C(N)=O + [H] | 332.3 |

C=C(C=CCN)CC:

| bond | radicals formed | bond dissociation enthalpy (kJ/mol) |
| --- | --- | --- |
| C-C | C=[C]CC + [CH]=CCN | 474.3 |
| C-H | [CH]=C(C=CCN)CC + [H] | 470.1 |
| C-H | C=C(C=[C]CN)CC + [H] | 452.1 |
| C-H | C=C([C]=CCN)CC + [H] | 429.6 |
| C-H | [CH2]CC(=C)C=CCN + [H] | 424.5 |
| N-H | C=C(C=CC[NH])CC + [H] | 420.0 |
| C-C | [CH]=CC(=C)CC + [CH2]N | 391.7 |
| C-C | C=[C]C=CCN + [CH2]C | 380.2 |
| C-H | C=C([CH]C)C=CCN + [H] | 368.2 |
| C-C | [CH2]C(=C)C=CCN + [CH3] | 326.8 |
| C-H | C=C(C=C[CH]N)CC + [H] | 307.6 |
| C-N | [CH2]C=CC(=C)CC + [NH2] | 277.8 |

C=C(C=CCl)C(F)F:

| bond | radicals formed | bond dissociation enthalpy (kJ/mol) |
| --- | --- | --- |
| C-C | C=[C]C(F)F + [CH]=CCl | 488.9 |
| C-H | [CH]=C(C=CCl)C(F)F + [H] | 475.1 |
| C-H | C=C(C=[C]Cl)C(F)F + [H] | 457.6 |
| C-F | C=C([CH]F)C=CCl + [F] | 450.5 |
| C-H | C=C([C]=CCl)C(F)F + [H] | 437.3 |
| C-Cl | [CH]=CC(=C)C(F)F + [Cl] | 398.0 |
| C-H | C=C(C=CCl)[C](F)F + [H] | 392.9 |
| C-C | C=[C]C=CCl + F[CH]F | 388.3 |

C=C(C=CCl)CCl:

| bond | radicals formed | bond dissociation enthalpy (kJ/mol) |
| --- | --- | --- |
| C-C | C=[C]CCl + [CH]=CCl | 475.2 |
| C-H | [CH]=C(C=CCl)CCl + [H] | 473.4 |
| C-H | C=C(C=[C]Cl)CCl + [H] | 455.6 |
| C-H | C=C([C]=CCl)CCl + [H] | 437.1 |
| C-Cl | [CH]=CC(=C)CCl + [Cl] | 397.8 |
| C-C | C=[C]C=CCl + [CH2]Cl | 368.5 |
| C-H | C=C([CH]Cl)C=CCl + [H] | 365.1 |
| C-Cl | [CH2]C(=C)C=CCl + [Cl] | 301.4 |

C=C(C=CF)C(C)(C)C:

| bond | radicals formed | bond dissociation enthalpy (kJ/mol) |
| --- | --- | --- |
| C-F | [CH]=CC(=C)C(C)(C)C + [F] | 512.8 |
| C-C | C=[C]C(C)(C)C + [CH]=CF | 471.9 |
| C-H | C=C(C=[C]F)C(C)(C)C + [H] | 468.5 |
| C-H | [CH]=C(C=CF)C(C)(C)C + [H] | 466.6 |
| C-H | C=C([C]=CF)C(C)(C)C + [H] | 429.1 |
| C-H | [CH2]C(C)(C)C(=C)C=CF + [H] | 426.8 |
| C-C | C=[C]C=CF + C[C](C)C | 361.3 |
| C-C | C=C(C=CF)[C](C)C + [CH3] | 313.1 |

C=C(C=CF)CC#N:

| bond | radicals formed | bond dissociation enthalpy (kJ/mol) |
| --- | --- | --- |
| C-F | [CH]=CC(=C)CC#N + [F] | 511.9 |
| C-C | C=[C]CC#N + [CH]=CF | 492.6 |
| C-H | [CH]=C(C=CF)CC#N + [H] | 473.9 |
| C-H | C=C(C=[C]F)CC#N + [H] | 469.3 |
| C-C | [CH2]C(=C)C=CF + [C]#N | 453.2 |
| C-H | C=C([C]=CF)CC#N + [H] | 445.4 |
| C-C | C=[C]C=CF + [CH2]C#N | 356.5 |
| C-H | C=C([CH]C#N)C=CF + [H] | 354.4 |

C=C(C=CF)CN:

| bond | radicals formed | bond dissociation enthalpy (kJ/mol) |
| --- | --- | --- |
| C-F | [CH]=CC(=C)CN + [F] | 514.7 |
| C-C | C=[C]CN + [CH]=CF | 484.8 |
| C-H | [CH]=C(C=CF)CN + [H] | 470.2 |
| C-H | C=C(C=[C]F)CN + [H] | 469.6 |
| C-H | C=C([C]=CF)CN + [H] | 441.9 |
| N-H | C=C(C=CF)C[NH] + [H] | 420.0 |
| C-C | C=[C]C=CF + [CH2]N | 356.4 |
| C-H | C=C([CH]N)C=CF + [H] | 336.0 |
| C-N | [CH2]C(=C)C=CF + [NH2] | 309.1 |